Reaction energies, calculated (isolated molecules, 298.15 K, ±0.8 kcal/mol):

{"reaction": "NCCC=CC(=O)Cc1ccccc1 + methanol (CO) = COC(O)(C=CCCN)Cc1ccccc1", "type": "addition of methanol to the carbonyl group", "reaction_enthalpy_kcal_per_mol": -6.1, "delta_g_kcal_per_mol": 6.4, "log10_k": -4.7}
{"reaction": "NCCC=CC(=O)Cc1ccccc1 + hydrogen bromide (Br) = NCCC(Br)CC(=O)Cc1ccccc1", "type": "addition of hydrogen bromide to the C=C bond", "reaction_enthalpy_kcal_per_mol": -15.8, "delta_g_kcal_per_mol": -4.3, "log10_k": 3.1}
{"reaction": "O=C1OC(C2CC2)CC1C(F)(F)F + methane (C) = CC1CC(C2CC2)OC1=O + fluoroform (FC(F)F)", "type": "exchange of groups with methane", "reaction_enthalpy_kcal_per_mol": 4.3, "delta_g_kcal_per_mol": 2.4, "log10_k": -1.8}
{"reaction": "O=C1OC(C2CC2)CC1C(F)(F)F + chlorine (ClCl) = O=C1OC(C2CC2)C(Cl)C1C(F)(F)F + hydrogen chloride (Cl)", "type": "chlorination of a saturated carbon", "reaction_enthalpy_kcal_per_mol": -26.7, "delta_g_kcal_per_mol": -25.9, "log10_k": 19.0}